Conformers, computed (gas phase, atoms numbered as in the SMILES, hydrogens last, ±0.1 kcal/mol)

**CC(=O)[C@]1(NO)OCCc2nc(CO)nnc21**

conformer	shape	energy above the lowest (kcal/mol)
1	C1-C2-C4-N5 -33°; C2-C4-N5-O6 -47°; C4-N5-O6-H22 -104°; N11-C12-C13-O14 -179°; C12-C13-O14-H29 -5°; hydrogen bond O14-H···N15 2.04 Å	0.00
2	C1-C2-C4-N5 158°; C2-C4-N5-O6 158°; C4-N5-O6-H22 132°; N11-C12-C13-O14 -179°; C12-C13-O14-H29 -4°; hydrogen bond O14-H···N15 2.03 Å	0.34
3	C1-C2-C4-N5 33°; C2-C4-N5-O6 176°; C4-N5-O6-H22 108°; N11-C12-C13-O14 1°; C12-C13-O14-H29 -2°; hydrogen bond O14-H···N11 2.04 Å	0.52
4	C1-C2-C4-N5 -46°; C2-C4-N5-O6 -43°; C4-N5-O6-H22 -102°; N11-C12-C13-O14 -8°; C12-C13-O14-H29 11°; hydrogen bond O14-H···N11 2.06 Å	0.59
5	C1-C2-C4-N5 -31°; C2-C4-N5-O6 172°; C4-N5-O6-H22 104°; N11-C12-C13-O14 -179°; C12-C13-O14-H29 -2°; hydrogen bond O14-H···N15 2.03 Å	0.59

**C=CCC(=O)N(C)Cc1ccc(C)cc1**

conformer	shape	energy above the lowest (kcal/mol)
1	C1-C2-C3-C4 -1°; C2-C3-C4-O5 100°; C3-C4-N6-C7 10°; C4-N6-C8-C9 -93°; N6-C8-C9-C10 76°	0.00
2	C1-C2-C3-C4 130°; C2-C3-C4-O5 95°; C3-C4-N6-C7 -176°; C4-N6-C8-C9 -91°; N6-C8-C9-C10 -167°	0.49
3	C1-C2-C3-C4 -131°; C2-C3-C4-O5 -99°; C3-C4-N6-C7 12°; C4-N6-C8-C9 -96°; N6-C8-C9-C10 74°	0.50
4	C1-C2-C3-C4 -131°; C2-C3-C4-O5 -6°; C3-C4-N6-C7 13°; C4-N6-C8-C9 -94°; N6-C8-C9-C10 -105°	0.80
5	C1-C2-C3-C4 -128°; C2-C3-C4-O5 -6°; C3-C4-N6-C7 -12°; C4-N6-C8-C9 94°; N6-C8-C9-C10 106°	0.82

**OB(O)C/N=C/c1ccccc1**

conformer	shape	energy above the lowest (kcal/mol)
1	H13-O1-B2-O3 -1°; O1-B2-O3-H14 180°; O1-B2-C4-N5 171°; B2-C4-N5-C6 -128°; N5-C6-C7-C8 5°; hydrogen bond O3-H···N5 2.23 Å	0.00
2	H13-O1-B2-O3 -1°; O1-B2-O3-H14 -2°; O1-B2-C4-N5 -27°; B2-C4-N5-C6 109°; N5-C6-C7-C8 -178°	6.78